**Computed reaction enthalpies from bond strengths (isolated molecules, 298.15 K, bond dissociation enthalpies in kcal/mol, machine-learned potential, ±0.5 kcal/mol)**

CN=C(CCC#N)OC + Br (hydrogen bromide) -> CBr (bromomethane) + COC(=N)CCC#N
Broken: C-N in CN=C(CCC#N)OC 79.4, Br-H in Br (hydrogen bromide) 87.2
Formed: C-Br in CBr (bromomethane) 70.2, N-H in COC(=N)CCC#N 98.7
ΔH = 166.6 - 168.9 = -2.3 kcal/mol